## Bond lengths and angles of CN(C)c1c(CN)cccc1C(N)=O, computed (isolated molecules, atoms numbered as in the SMILES, hydrogens last)

bond	length (Å)
C1-N2	1.454
N2-C3	1.459
N2-C4	1.424
C4:C5	1.408
C5-C6	1.511
C6-N7	1.463
C5:C8	1.391
C8:C9	1.390
C9:C10	1.385
C10:C11	1.398
C11-C12	1.497
C12-N13	1.360
C12=O14	1.218
C11:C4	1.403

angle	value (degrees)
C1-N2-C3	112.3
C1-N2-C4	117.6
C3-N2-C4	114.3
N2-C4-C5	116.7
N2-C4-C11	124.4
C5-C4-C11	118.9
C4-C5-C6	120.5
C4-C5-C8	119.7
C6-C5-C8	119.7
C5-C6-N7	114.7
C5-C8-C9	121.3
C8-C9-C10	119.2
C9-C10-C11	120.5
C10-C11-C12	117.6